Geometry, calculated (gas phase, Å, at the energy minimum)

23
C11H11N
H -0.9978 -1.3103 -0.3229
H 2.1527 1.4193 -1.2700
H 1.5734 -1.4783 0.5863
H 0.9617 2.0847 -3.3321
C -0.5658 -0.5728 -0.9862
C -0.6846 0.7529 -2.9893
H 0.4042 -2.0310 2.5512
H 0.3154 0.9630 1.9831
C 1.2024 0.9630 -1.5126
C -1.2391 -0.2086 -2.1403
C 0.5699 -0.0823 1.8339
C 0.6637 0.0033 -0.6591
H -2.1893 -0.6574 -2.3901
C 1.3737 -0.4051 0.6086
C 0.1468 -0.9886 2.7149
H 2.3396 0.1019 0.6488
H -1.5998 -1.2239 3.9341
N -1.9274 1.4365 -5.1592
C -0.6589 -0.6730 3.9339
H -0.8845 0.3903 3.9893
H -0.1226 -0.9569 4.8401
C 0.5389 1.3408 -2.6729
C -1.3726 1.1322 -4.1891
SMILES: C/C=C/Cc1ccc(C#N)cc1

23
C11H11N
H 2.5445 -1.0242 1.7348
H 1.5260 -0.8051 -1.6579
H -0.2678 0.5991 1.3217
H -2.7282 0.8432 1.4195
H 2.8375 0.3094 2.8474
C -4.4681 0.1129 -0.4594
H -0.5968 -1.1874 -2.5484
H -3.0537 -0.9305 -2.4639
C -0.8787 0.2542 0.4983
H 1.5073 -1.3278 0.0111
C -2.4415 -0.6036 -1.6362
H 1.8389 1.5857 -0.9383
C -2.2558 0.3987 0.5557
C -3.0424 -0.0323 -0.5151
N -5.6196 0.2275 -0.4091
C 2.7589 0.9163 0.8003
C 3.0818 -0.0878 1.8616
H 3.2206 1.8896 0.9228
C 1.2357 -0.5041 -0.6495
C -1.0609 -0.7442 -1.6776
C -0.2639 -0.3233 -0.6145
C 1.9767 0.7438 -0.2690
H 4.1496 -0.3100 1.8659
SMILES: C/C=C\Cc1ccc(C#N)cc1

25
C11H14
C 1.1928 1.8279 0.7364
H -0.0118 3.5099 0.9807
C 1.0990 3.1540 2.8590
H -1.5220 -4.3269 -0.2070
H 1.5599 -0.5550 -2.2855
C -1.5157 -1.4651 -0.1620
C 0.1173 -2.0674 -1.7993
H 0.5407 -2.7878 -2.4874
H 1.5545 4.1421 2.9350
H 1.9099 1.1537 1.1963
C -0.9397 -0.2091 -0.0444
H 0.2271 3.1534 3.5141
C -1.6161 -3.7821 -1.1466
H 0.0917 2.2739 -1.0240
H 1.6693 1.5649 -1.3269
H -1.1372 -4.3712 -1.9261
C 0.7946 1.5140 -0.6748
C -0.9943 -2.4180 -1.0410
H -2.3812 -1.7146 0.4392
C 0.7111 2.8472 1.4477
C 0.1759 0.1421 -0.8081
H -2.6784 -3.7120 -1.3790
C 0.6947 -0.8043 -1.6842
H -1.3519 0.5098 0.6523
H 1.8099 2.4207 3.2356
SMILES: C/C=C/Cc1ccc(C)cc1

22
C10H11F
C 0.0477 0.8467 0.2319
H 0.1378 -0.7200 1.6835
C -0.1912 -3.2716 0.7519
H 0.5404 -2.6833 1.2999
C -1.4899 -1.1266 0.3507
C -0.6218 -0.1768 1.1212
C -1.3038 -2.4404 0.1949
F 1.9245 3.6136 -2.1693
C 1.3912 1.3705 -1.7187
C -0.0102 2.2056 0.5316
H -1.2331 0.3518 1.8553
H -2.0327 -2.9763 -0.4028
H -2.3443 -0.6743 -0.1409
H -0.5815 -4.0369 1.4240
H 1.9378 1.0703 -2.6002
H 0.7909 -0.6058 -1.1594
C 1.3116 2.7104 -1.3838
C 0.6205 3.1505 -0.2723
C 0.7517 0.4449 -0.9041
H -0.5550 2.5352 1.4064
H 0.3308 -3.7934 -0.0511
H 0.5785 4.2060 -0.0486
SMILES: C/C=C\Cc1ccc(F)cc1